## Bond dissociation enthalpy by substituent, calculated (gas phase, 298.15 K, machine-learned potential, ±0.5 kcal/mol)

substituent: molecule; product; bond dissociation enthalpy (kcal/mol)
vinyl: C=CCC(O)CC; [CH2]C=C + CC[CH]O; 73.6
phenyl: CCC(O)Cc1ccccc1; CC[CH]O + [CH2]c1ccccc1; 76.3
ethynyl: C#CCC(O)CC; C#C[CH2] + CC[CH]O; 77.4
azido: CCC(O)CN=[N+]=[N-]; CC[CH]O + [CH2]N=[N+]=[N-]; 80.1
dimethylamino: CCC(O)CN(C)C; CC[CH]O + [CH2]N(C)C; 81.2
methylthio: CCC(O)CSC; CC[CH]O + [CH2]SC; 81.3
cyano: CCC(O)CC#N; CC[CH]O + [CH2]C#N; 81.4
formyl: CCC(O)CC=O; CC[CH]O + [CH2]C=O; 82.2
amino: CCC(O)CN; CC[CH]O + [CH2]N; 82.4
mercapto: CCC(O)CS; CC[CH]O + [CH2]S; 82.8
acetamido: CCC(O)CNC(C)=O; CC[CH]O + [CH2]NC(C)=O; 83.0
acetyl: CCC(O)CC(C)=O; CC[CH]O + [CH2]C(C)=O; 84.0
cyclopropyl: CCC(O)CC1CC1; CC[CH]O + [CH2]C1CC1; 84.7
tert-butyl: CCC(O)CC(C)(C)C; CC[CH]O + [CH2]C(C)(C)C; 85.1
methoxycarbonyl: CCC(O)CC(=O)OC; CC[CH]O + [CH2]C(=O)OC; 85.2
hydroxy: CCC(O)CO; CC[CH]O + [CH2]O; 85.5
methoxy: CCC(O)COC; CC[CH]O + [CH2]OC; 85.6
carboxy: CCC(O)CC(=O)O; CC[CH]O + [CH2]C(=O)O; 85.8
methyl: CCC(O)CC; [CH2]C + CC[CH]O; 86.1
ethyl: CCCC(O)CC; [CH2]CC + CC[CH]O; 86.4
isopropyl: CCC(O)CC(C)C; CC[CH]O + [CH2]C(C)C; 86.4
carbamoyl: CCC(O)CC(N)=O; CC[CH]O + [CH2]C(N)=O; 86.9
H: CCC(C)O; CC[CH]O + [CH3]; 87.2
chloro: CCC(O)CCl; CC[CH]O + [CH2]Cl; 87.3
benzyl: CCC(O)CCc1ccccc1; CC[CH]O + [CH2]Cc1ccccc1; 87.4
acetoxy: CCC(O)COC(C)=O; CC[CH]O + [CH2]OC(C)=O; 87.6
hydroxymethyl: CCC(O)CCO; CC[CH]O + [CH2]CO; 88.3
bromo: CCC(O)CBr; CC[CH]O + [CH2]Br; 88.5
nitro: CCC(O)C[N+](=O)[O-]; CC[CH]O + [CH2][N+](=O)[O-]; 89.1
fluoro: CCC(O)CF; CC[CH]O + [CH2]F; 90.0
trifluoromethyl: CCC(O)CC(F)(F)F; CC[CH]O + [CH2]C(F)(F)F; 90.1
aminomethyl: CCC(O)CCN; CC[CH]O + [CH2]CN; 90.1
phosphono: CCC(O)CP(=O)(O)O; CC[CH]O + [CH2]P(=O)(O)O; 90.3
methylsulfonyl: CCC(O)CS(C)(=O)=O; CC[CH]O + [CH2]S(C)(=O)=O; 92.1

carbamoyl: CSc1ccc(C(N)=O)cc1; CSc1c[c]c(C(N)=O)cc1 + [H]; 110.7
dimethylamino: CSc1ccc(N(C)C)cc1; CSc1c[c]c(N(C)C)cc1 + [H]; 111.0
tert-butyl: CSc1ccc(C(C)(C)C)cc1; CSc1c[c]c(C(C)(C)C)cc1 + [H]; 111.1
H: methylthiobenzene, CSc1ccccc1; CSc1c[c]ccc1 + [H]; 111.5
isopropyl: CSc1ccc(C(C)C)cc1; CSc1c[c]c(C(C)C)cc1 + [H]; 111.6
acetyl: CSc1ccc(C(C)=O)cc1; CSc1c[c]c(C(C)=O)cc1 + [H]; 111.6
cyclopropyl: CSc1ccc(C2CC2)cc1; CSc1c[c]c(C2CC2)cc1 + [H]; 111.8
methylthio: CSc1ccc(SC)cc1; CSc1[c]cc(SC)cc1 + [H]; 112.0
mercapto: CSc1ccc(S)cc1; CSc1c[c]c(S)cc1 + [H]; 112.0
aminomethyl: CSc1ccc(CN)cc1; CSc1c[c]c(CN)cc1 + [H]; 112.2
methyl: CSc1ccc(C)cc1; CSc1c[c]c(C)cc1 + [H]; 112.3
phenyl: CSc1ccc(-c2ccccc2)cc1; CSc1c[c]c(-c2ccccc2)cc1 + [H]; 112.3
ethyl: CCc1ccc(SC)cc1; CCc1[c]cc(SC)cc1 + [H]; 112.3
methoxy: COc1ccc(SC)cc1; COc1[c]cc(SC)cc1 + [H]; 112.4
benzyl: CSc1ccc(Cc2ccccc2)cc1; CSc1c[c]c(Cc2ccccc2)cc1 + [H]; 112.4
2-thienyl: CSc1ccc(-c2cccs2)cc1; CSc1c[c]c(-c2cccs2)cc1 + [H]; 112.5
hydroxymethyl: CSc1ccc(CO)cc1; CSc1c[c]c(CO)cc1 + [H]; 112.6
acetamido: CSc1ccc(NC(C)=O)cc1; CSc1c[c]c(NC(C)=O)cc1 + [H]; 112.7
vinyl: C=Cc1ccc(SC)cc1; C=Cc1[c]cc(SC)cc1 + [H]; 112.7
bromo: CSc1ccc(Br)cc1; CSc1c[c]c(Br)cc1 + [H]; 112.8
acetoxy: CSc1ccc(OC(C)=O)cc1; CSc1c[c]c(OC(C)=O)cc1 + [H]; 112.9
amino: CSc1ccc(N)cc1; CSc1c[c]c(N)cc1 + [H]; 113.1
hydroxy: CSc1ccc(O)cc1; CSc1c[c]c(O)cc1 + [H]; 113.1
formyl: CSc1ccc(C=O)cc1; CSc1c[c]c(C=O)cc1 + [H]; 113.1
oxiranyl: CSc1ccc(C2CO2)cc1; CSc1c[c]c(C2CO2)cc1 + [H]; 113.5
carboxy: CSc1ccc(C(=O)O)cc1; CSc1c[c]c(C(=O)O)cc1 + [H]; 113.7
methoxycarbonyl: COC(=O)c1ccc(SC)cc1; COC(=O)c1[c]cc(SC)cc1 + [H]; 113.7
ethynyl: C#Cc1ccc(SC)cc1; C#Cc1[c]cc(SC)cc1 + [H]; 113.7
trifluoromethyl: CSc1ccc(C(F)(F)F)cc1; CSc1c[c]c(C(F)(F)F)cc1 + [H]; 113.9
chloro: CSc1ccc(Cl)cc1; CSc1c[c]c(Cl)cc1 + [H]; 114.3
methylsulfonyl: CSc1ccc(S(C)(=O)=O)cc1; CSc1c[c]c(S(C)(=O)=O)cc1 + [H]; 114.3
cyano: CSc1ccc(C#N)cc1; CSc1c[c]c(C#N)cc1 + [H]; 114.4
fluoro: CSc1ccc(F)cc1; CSc1c[c]c(F)cc1 + [H]; 114.5
nitro: CSc1ccc([N+](=O)[O-])cc1; CSc1c[c]c([N+](=O)[O-])cc1 + [H]; 115.4

dimethylamino: CN(C)c1ccc(Cc2ccccc2)cc1; CN(C)c1c[c]c(Cc2ccccc2)cc1 + [H]; 112.1
aminomethyl: NCc1ccc(Cc2ccccc2)cc1; NCc1c[c]c(Cc2ccccc2)cc1 + [H]; 112.4
methylthio: CSc1ccc(Cc2ccccc2)cc1; CSc1c[c]c(Cc2ccccc2)cc1 + [H]; 112.4
hydroperoxy: OOc1ccc(Cc2ccccc2)cc1; OOc1c[c]c(Cc2ccccc2)cc1 + [H]; 112.6
vinyl: C=Cc1ccc(Cc2ccccc2)cc1; C=Cc1c[c]c(Cc2ccccc2)cc1 + [H]; 112.7
acetoxy: CC(=O)Oc1ccc(Cc2ccccc2)cc1; CC(=O)Oc1c[c]c(Cc2ccccc2)cc1 + [H]; 112.8
chloro: Clc1ccc(Cc2ccccc2)cc1; Clc1c[c]c(Cc2ccccc2)cc1 + [H]; 112.8
formyl: O=Cc1ccc(Cc2ccccc2)cc1; O=Cc1c[c]c(Cc2ccccc2)cc1 + [H]; 113.0
nitrooxy: O=[N+]([O-])Oc1ccc(Cc2ccccc2)cc1; O=[N+]([O-])Oc1c[c]c(Cc2ccccc2)cc1 + [H]; 113.1
difluoromethyl: FC(F)c1ccc(Cc2ccccc2)cc1; FC(F)c1c[c]c(Cc2ccccc2)cc1 + [H]; 113.1
peroxycarboxy: O=C(OO)c1ccc(Cc2ccccc2)cc1; O=C(OO)c1c[c]c(Cc2ccccc2)cc1 + [H]; 113.1
nitro: O=[N+]([O-])c1ccc(Cc2ccccc2)cc1; O=[N+]([O-])c1c[c]c(Cc2ccccc2)cc1 + [H]; 113.3
cyano: N#Cc1ccc(Cc2ccccc2)cc1; N#Cc1c[c]c(Cc2ccccc2)cc1 + [H]; 113.7